Enthalpies of homolysis, calculated (isolated molecules, 298.15 K, from a machine-learned potential, ±0.5 kcal/mol):

C#CCC(=S)CS(C)=O:

bond: radicals formed, enthalpy of homolysis (kcal/mol)
- C-H: [C]#CCC(=S)CS(C)=O + [H], 133.5
- C-C: [C]#C + [CH2]C(=S)CS(C)=O, 105.9
- C-H: C#CCC(=S)CS([CH2])=O + [H], 102.5
- C-C: C#CC[C]=S + [CH2]S(C)=O, 87.3
- C-H: C#CCC(=S)[CH]S(C)=O + [H], 86.5
- C-H: C#C[CH]C(=S)CS(C)=O + [H], 77.0
- C-C: C#C[CH2] + CS(=O)C[C]=S, 73.1
- C-S: C#CCC(=S)C[S]=O + [CH3], 55.9
- C-S: C#CCC([CH2])=S + C[S]=O, 36.3

C#CCC(=S)[Si](C)(C)C:

- C-H: [C]#CCC(=S)[Si](C)(C)C + [H], 133.5
- C-C: [C]#C + [CH2]C(=S)[Si](C)(C)C, 103.8
- C-H: C#CCC(=S)[Si]([CH2])(C)C + [H], 100.8
- C-Si: C#CCC(=S)[Si](C)C + [CH3], 86.9
- C-Si: C#CC[C]=S + C[Si](C)C, 85.4
- C-H: C#C[CH]C(=S)[Si](C)(C)C + [H], 74.9
- C-C: C#C[CH2] + C[Si](C)(C)[C]=S, 64.8

C#CCC(C)=S:

- C-H: [C]#CCC(C)=S + [H], 133.6
- C-C: [C]#C + [CH2]C(C)=S, 105.9
- C-C: C#CC[C]=S + [CH3], 87.0
- C-H: C#CCC([CH2])=S + [H], 83.2
- C-H: C#C[CH]C(C)=S + [H], 75.7
- C-C: C#C[CH2] + C[C]=S, 71.8

C#CCCC(=S)CC:

- C-H: [C]#CCCC(=S)CC + [H], 133.1
- C-C: [C]#C + [CH2]CC(=S)CC, 124.5
- C-H: C#CCCC(=S)C[CH2] + [H], 102.1
- C-H: C#C[CH]CC(=S)CC + [H], 88.9
- C-C: C#CCC[C]=S + [CH2]C, 84.1
- C-C: C#CC[CH2] + CC[C]=S, 83.9
- C-H: C#CC[CH]C(=S)CC + [H], 81.2
- C-H: C#CCCC(=S)[CH]C + [H], 78.9
- C-C: C#CCCC([CH2])=S + [CH3], 71.2
- C-C: C#C[CH2] + [CH2]C(=S)CC, 60.2

C=C(C)C(=S)COc1ccccc1:

- C-H: C=C(C)C(=S)COc1cc[c]cc1 + [H], 113.7
- C-H: C=C(C)C(=S)COc1[c]cccc1 + [H], 113.4
- C-H: C=C(C)C(=S)COc1c[c]ccc1 + [H], 112.5
- C-H: [CH]=C(C)C(=S)COc1ccccc1 + [H], 111.2
- C-O: C=C(C)C(=S)C[O] + [c]1ccccc1, 101.5
- C-C: C=[C]C + S=[C]COc1ccccc1, 95.9
- C-H: [CH2]C(=C)C(=S)COc1ccccc1 + [H], 90.6
- C-C: C=[C]C(=S)COc1ccccc1 + [CH3], 84.3
- C-C: C=C(C)[C]=S + [CH2]Oc1ccccc1, 78.1
- C-H: C=C(C)C(=S)[CH]Oc1ccccc1 + [H], 76.7
- C-O: [CH2]C(=S)C(=C)C + [O]c1ccccc1, 48.5

C=C(C)C(C)=S:

- C-H: [CH]=C(C)C(C)=S + [H], 111.4
- C-C: C=[C]C + C[C]=S, 95.4
- C-H: [CH2]C(=C)C(C)=S + [H], 91.1
- C-C: C=[C]C(C)=S + [CH3], 86.3
- C-H: [CH2]C(=S)C(=C)C + [H], 85.5
- C-C: C=C(C)[C]=S + [CH3], 82.6

C=C(C)CC([SiH3])=S:

- C-H: [CH]=C(C)CC([SiH3])=S + [H], 112.2
- C-C: C=[C]CC([SiH3])=S + [CH3], 99.8
- C-H: [CH2]C(=C)CC([SiH3])=S + [H], 88.9
- Si-H: C=C(C)CC([SiH2])=S + [H], 87.2
- C-C: C=[C]C + [CH2]C([SiH3])=S, 78.6
- C-Si: C=C(C)C[C]=S + [SiH3], 76.8
- C-H: C=C(C)[CH]C([SiH3])=S + [H], 76.7
- C-C: [CH2]C(=C)C + [SiH3][C]=S, 64.3

C=CC(=S)Cc1ccc(C(F)(F)F)cc1:

- C-F: C=CC(=S)Cc1ccc([C](F)F)cc1 + [F], 119.2
- C-H: C=CC(=S)Cc1c[c]c(C(F)(F)F)cc1 + [H], 114.1
- C-H: C=CC(=S)Cc1[c]cc(C(F)(F)F)cc1 + [H], 113.0
- C-C: C=CC(=S)Cc1cc[c]cc1 + F[C](F)F, 110.8
- C-H: [CH]=CC(=S)Cc1ccc(C(F)(F)F)cc1 + [H], 110.7
- C-C: [CH]=C + FC(F)(F)c1ccc(C[C]=S)cc1, 99.0
- C-H: C=[C]C(=S)Cc1ccc(C(F)(F)F)cc1 + [H], 94.5
- C-C: [CH2]C(=S)C=C + FC(F)(F)c1cc[c]cc1, 85.5
- C-H: C=CC(=S)[CH]c1ccc(C(F)(F)F)cc1 + [H], 81.5
- C-C: C=C[C]=S + [CH2]c1ccc(C(F)(F)F)cc1, 68.1